**Proton affinities, computed (isolated molecules, 298.15 K, ±0.5 kcal/mol)**

O=C1CCCC1C(F)F:

ion formed: atom; proton affinity (kcal/mol)
[OH+]=C1CCCC1C(F)F: O; 194.8

CCOC1CCNCC1:

CCOC1CC[NH2+]CC1: N; 229.6

c1cc2c(cn1)NC2:

c1cc2c(c[nH+]1)NC2: N; 229.4
c1cc2c(cn1)[NH2+]C2: N; 213.2

CC(=O)CC[N+](=O)[O-]:

CC(=[OH+])CC[N+](=O)[O-]: O; 197.3

CC(C)CC(=O)O:

CC(C)CC(O)=[OH+]: O; 193.1

O=C1CC(O)CN1Br:

OC1CC(=[OH+])N(Br)C1: O; 209.9
O=C1CC([OH2+])CN1Br: O; 179.0